Geometry and vibrations (calculated, gas phase, Å, at the energy minimum)

CC(C)[C@@H]1NCCN1Cc1ccc(C(=O)O[C@@H]2CCOC2)[nH]1, C16H25N3O3

Harmonic vibrations (cm^-1): 17, 20, 24, 36, 58, 62, 68, 77, 91, 108, 130, 165, 195, 229, 234, 236, 254, 267, 273, 309, 343, 362, 379, 398, 428, 461, 468, 510, 535, 605, 634, 644, 673, 699, 729, 758, 761, 780, 802, 807, 825, 829, 870, 880, 881, 887, 906, 922, 929, 937, 937, 949, 972, 979, 986, 1009, 1015, 1017, 1025, 1054, 1061, 1101, 1107, 1117, 1130, 1131, 1145, 1154, 1164, 1182, 1205, 1207, 1236, 1241, 1249, 1256, 1266, 1271, 1288, 1309, 1311, 1330, 1338, 1341, 1343, 1348, 1368, 1375, 1384, 1386, 1399, 1403, 1415, 1416, 1458, 1464, 1476, 1482, 1495, 1501, 1503, 1507, 1512, 1516, 1525, 1528, 1529, 1537, 1614, 1751, 2957, 3013, 3017, 3026, 3030, 3045, 3054, 3057, 3062, 3067, 3074, 3097, 3097, 3103, 3108, 3122, 3123, 3127, 3131, 3134, 3143, 3246, 3268, 3546, 3638
Zero-point energy: 1071 kJ/mol
Entropy at 298.15 K (vibrations below 60 cm^-1 counted as 60): 645.2 J/(mol K)
Rotational constants (GHz): 0.611, 0.122, 0.112

47
CC(C)[C@@H]1NCCN1Cc1ccc(C(=O)O[C@@H]2CCOC2)[nH]1 C16H25N3O3
H -1.747 2.189 -4.410
C 1.150 0.999 -1.050
C 0.388 2.229 -1.197
H -0.780 0.153 2.817
C -1.297 -1.899 2.323
C 1.120 -3.713 3.197
H 2.009 -4.331 3.081
H -2.515 -0.150 2.671
H -1.267 -2.209 3.373
C 1.470 -2.226 3.476
H 2.613 -2.516 1.014
C 2.304 -1.508 1.328
O -0.139 2.809 -0.271
N 1.295 0.449 0.195
C 1.796 0.179 -1.955
H -3.082 3.349 -4.600
C 0.037 -2.288 1.684
C -0.062 4.324 -4.119
H 1.858 0.350 -3.015
H -2.441 4.501 -2.539
O -1.231 4.138 -4.911
H 3.146 -1.070 1.868
H -0.124 4.575 -1.926
H 0.851 -1.835 4.283
C 2.004 -0.704 0.109
H 0.203 5.379 -4.159
C -2.071 3.219 -4.224
C -0.399 3.862 -2.698
H 2.897 -1.734 -1.607
H -3.382 -2.441 2.119
H 0.909 -4.062 1.195
N 1.157 -1.505 2.239
H 2.512 -2.075 3.749
O 0.337 2.643 -2.474
C -1.536 -0.397 2.260
C 2.333 -0.902 -1.221
H -2.195 2.815 -2.056
H 0.868 0.806 1.033
C -2.428 -2.654 1.637
H 0.531 -4.129 4.014
H -1.517 -0.049 1.224
H -0.027 -2.115 0.607
H -2.253 -3.727 1.663
H 0.767 3.729 -4.505
H -2.507 -2.344 0.593
C -1.895 3.585 -2.761
N 0.340 -3.701 1.948

CC(C)[C@@H]1NCN[C@@H]2[C@H](C(=O)CC(=O)c3[nH]cnc3N)C[C@@]21CO, C16H25N5O3

Harmonic vibrations (cm^-1): 17, 19, 35, 41, 62, 75, 79, 105, 132, 149, 157, 167, 171, 186, 211, 226, 238, 253, 270, 278, 300, 304, 311, 325, 349, 361, 391, 412, 429, 444, 463, 472, 508, 528, 545, 554, 579, 603, 625, 646, 656, 683, 696, 718, 749, 762, 770, 827, 834, 850, 875, 888, 906, 923, 924, 934, 945, 957, 974, 981, 1001, 1022, 1029, 1048, 1061, 1062, 1083, 1098, 1116, 1129, 1133, 1145, 1165, 1170, 1182, 1185, 1196, 1220, 1230, 1233, 1237, 1251, 1262, 1268, 1287, 1294, 1313, 1328, 1334, 1356, 1373, 1374, 1383, 1389, 1404, 1406, 1406, 1423, 1441, 1451, 1476, 1484, 1492, 1495, 1498, 1502, 1507, 1518, 1523, 1528, 1528, 1544, 1583, 1651, 1686, 1738, 3005, 3032, 3035, 3036, 3039, 3045, 3053, 3065, 3072, 3073, 3089, 3102, 3108, 3114, 3121, 3124, 3130, 3145, 3264, 3497, 3498, 3566, 3578, 3721, 3859
Zero-point energy: 1097 kJ/mol
Entropy at 298.15 K (vibrations below 60 cm^-1 counted as 60): 671.5 J/(mol K)
Rotational constants (GHz): 0.533, 0.108, 0.104

49
CC(C)[C@@H]1NCN[C@@H]2[C@H](C(=O)CC(=O)c3[nH]cnc3N)C[C@@]21CO C16H25N5O3
C 1.958 4.831 -2.627
H -0.360 -3.892 -2.246
H 1.562 3.974 0.402
H 1.255 -3.019 2.094
H 1.247 -1.831 3.402
H -4.100 -4.000 2.098
H 1.139 6.436 -0.019
H -3.105 -1.211 2.786
C -1.130 -2.493 1.148
C 1.453 5.728 -0.766
H -1.709 0.226 -0.763
H -1.942 -2.294 -1.528
N 2.244 4.719 -3.945
H -3.007 -2.828 0.200
N 1.747 4.454 -0.467
N 1.583 6.007 -2.054
O 2.628 1.994 -2.983
H -0.729 -3.487 0.930
N 1.389 -1.031 1.497
H -0.430 -1.619 -2.137
C -0.924 -0.084 -0.074
H -2.577 -4.771 1.647
H -2.650 -3.744 3.078
C 1.286 1.343 0.019
N -0.578 -2.140 2.454
C -2.656 -2.646 1.219
C -0.864 -2.237 -1.346
C -0.606 -1.602 0.010
O -0.283 -3.535 -1.361
C 2.451 2.465 -1.860
C 2.634 1.599 -0.615
H 1.917 5.452 -4.547
H -0.954 -1.252 2.768
C -3.380 -1.411 1.749
H 2.314 3.782 -4.305
C 0.869 -2.047 2.405
H 1.595 -1.844 -0.424
C 2.063 3.823 -1.669
H 3.093 0.665 -0.929
O 0.850 2.062 0.902
C 0.531 0.163 -0.506
H -1.110 0.365 0.900
C 0.905 -1.211 0.134
H 1.093 -0.130 1.854
H 0.672 0.124 -1.586
H -3.177 -0.518 1.160
H 3.268 2.111 0.108
C -3.019 -3.865 2.061
H -4.457 -1.579 1.733